## Calculated effects of one substituent (gas phase, 298.15 K, machine-learned potential, ±0.6 kcal/mol)

### Bond dissociation enthalpy

| substituent | molecule | product | bond dissociation enthalpy (kcal/mol) |
| --- | --- | --- | --- |
| trimethylsilyl | C[Si](C)(C)COCc1ccncc1 | C[Si](C)(C)C[O] + [CH2]c1ccncc1 | 64.8 |
| acetyl | CC(=O)COCc1ccncc1 | CC(=O)C[O] + [CH2]c1ccncc1 | 72.6 |
| H | COCc1ccncc1 | C[O] + [CH2]c1ccncc1 | 73.5 |
| vinyl | C=CCOCc1ccncc1 | C=CC[O] + [CH2]c1ccncc1 | 74.0 |
| acetamido | CC(=O)NCOCc1ccncc1 | CC(=O)NC[O] + [CH2]c1ccncc1 | 76.3 |

### Deprotonation enthalpy

| substituent | molecule | product | deprotonation enthalpy (kcal/mol) |
| --- | --- | --- | --- |
| acetyl | CC(=O)CSC(=O)Cc1ccc(C)cc1 | CC(=O)CSC(=O)[CH-]c1ccc(C)cc1 | 337.3 |
| bromo | Cc1ccc(CC(=O)SCBr)cc1 | Cc1ccc([CH-]C(=O)SCBr)cc1 | 337.3 |
| methoxycarbonyl | COC(=O)CSC(=O)Cc1ccc(C)cc1 | COC(=O)CSC(=O)[CH-]c1ccc(C)cc1 | 341.6 |
| aminomethyl | Cc1ccc(CC(=O)SCCN)cc1 | Cc1ccc([CH-]C(=O)SCCN)cc1 | 344.4 |
| H | CSC(=O)Cc1ccc(C)cc1 | CSC(=O)[CH-]c1ccc(C)cc1 | 346.7 |

### Hydrolysis of the C(=O)-N bond with O

| substituent | molecule | product | reaction enthalpy (kcal/mol) |
| --- | --- | --- | --- |
| methyl | CCC(=O)Nc1cccc([N+](=O)[O-])c1 | CCC(=O)O + Nc1cccc([N+](=O)[O-])c1 | 0.9 |
| tert-butyl | CC(C)(C)CC(=O)Nc1cccc([N+](=O)[O-])c1 | CC(C)(C)CC(=O)O + Nc1cccc([N+](=O)[O-])c1 | 1.6 |
| aminomethyl | NCCC(=O)Nc1cccc([N+](=O)[O-])c1 | NCCC(=O)O + Nc1cccc([N+](=O)[O-])c1 | 3.8 |
| methylthio | CSCC(=O)Nc1cccc([N+](=O)[O-])c1 | CSCC(=O)O + Nc1cccc([N+](=O)[O-])c1 | 4.4 |
| chloro | O=C(CCl)Nc1cccc([N+](=O)[O-])c1 | Nc1cccc([N+](=O)[O-])c1 + O=C(O)CCl | 4.8 |